## Calculated reaction thermochemistry (gas phase, 298.15 K, ±0.03 eV)

{"reaction": "CC(=O)C(Br)CCB(O)O + ClCl ⇌ CC(=O)C(Br)CC(Cl)B(O)O + Cl", "delta_h_ev": -1.335}
{"reaction": "CC(=O)C(Br)CCB(O)O + ClCl ⇌ O=C(CCl)C(Br)CCB(O)O + Cl", "delta_h_ev": -1.073}